Relaxed molecules, calculated positions (Å). Atoms in the order of the SMILES, hydrogens last

C=CCC#CCCO:

18
C=CCC#CCCO
C 2.179 -0.922 -1.231
C 2.467 0.375 -1.153
C 1.504 1.462 -0.758
C 0.170 0.982 -0.404
C -0.934 0.575 -0.134
C -2.225 0.020 0.271
C -2.120 -0.637 1.645
O -1.158 -1.671 1.663
H 1.186 -1.289 -1.011
H 2.931 -1.638 -1.525
H 3.468 0.717 -1.388
H 1.922 2.021 0.083
H 1.420 2.180 -1.578
H -2.980 0.808 0.299
H -2.547 -0.723 -0.459
H -1.890 0.124 2.396
H -3.070 -1.099 1.904
H -0.323 -1.287 1.381

Bonds of each atom but hydrogen, with their lengths:
C1: C2 1.331, H9 1.081, H10 1.079
C2: C1 1.331, C3 1.505, H11 1.084
C3: C2 1.505, C4 1.461, H12 1.093, H13 1.093
C4: C3 1.461, C5 1.207
C5: C4 1.207, C6 1.462
C6: C5 1.462, C7 1.527, H14 1.092, H15 1.090
C7: C6 1.527, O8 1.412, H16 1.094, H17 1.088
O8: C7 1.412, H18 0.961

CCC(C)C:

17
CCC(C)C
C -1.867 -0.847 0.287
C -0.384 -0.759 0.622
C 0.299 0.509 0.108
C 0.250 0.603 -1.413
C 1.740 0.566 0.595
H -2.322 -1.720 0.754
H -2.397 0.037 0.646
H -2.035 -0.923 -0.786
H -0.257 -0.805 1.706
H 0.141 -1.627 0.213
H -0.240 1.367 0.523
H 0.724 -0.274 -1.860
H -0.771 0.660 -1.786
H 0.784 1.486 -1.764
H 2.312 -0.273 0.192
H 2.229 1.486 0.276
H 1.792 0.513 1.683

Bonds of each atom but hydrogen, with their lengths:
C1: C2 1.523, H6 1.090, H7 1.091, H8 1.089
C2: C1 1.523, C3 1.529, H9 1.092, H10 1.094
C3: C2 1.529, C4 1.525, C5 1.522, H11 1.095
C4: C3 1.525, H12 1.093, H13 1.088, H14 1.090
C5: C3 1.522, H15 1.092, H16 1.090, H17 1.091

C=C[C@@H](CC#N)OC/C=C\C(C)C:

30
C=C[C@@H](CC#N)OC/C=C\C(C)C
C 2.336 -2.990 1.315
C 2.308 -2.120 0.311
C 1.051 -1.538 -0.269
C 1.001 -1.846 -1.775
C -0.076 -1.125 -2.451
N -0.924 -0.521 -2.956
O -0.073 -2.083 0.378
C -1.140 -1.158 0.628
C -0.724 -0.064 1.559
C -0.692 1.242 1.274
C -1.057 1.918 -0.016
C -2.223 2.878 0.210
C 0.153 2.674 -0.563
H 1.420 -3.328 1.778
H 3.274 -3.373 1.688
H 3.232 -1.786 -0.149
H 1.075 -0.451 -0.134
H 0.858 -2.917 -1.908
H 1.943 -1.565 -2.247
H -1.916 -1.769 1.084
H -1.530 -0.765 -0.310
H -0.407 -0.390 2.543
H -0.364 1.919 2.058
H -1.358 1.179 -0.758
H -3.105 2.349 0.571
H -1.957 3.634 0.951
H -2.484 3.390 -0.716
H 0.986 1.999 -0.763
H 0.493 3.423 0.156
H -0.102 3.184 -1.491

Bonds of each atom but hydrogen, with their lengths:
C1: C2 1.329, H14 1.081, H15 1.080
C2: C1 1.329, C3 1.502, H16 1.085
C3: C2 1.502, C4 1.538, O7 1.407, H17 1.096
C4: C3 1.538, C5 1.462, H18 1.089, H19 1.090
C5: C4 1.462, N6 1.157
N6: C5 1.157
O7: C3 1.407, C8 1.434
C8: O7 1.434, C9 1.496, H20 1.088, H21 1.089
C9: C8 1.496, C10 1.337, H22 1.084
C10: C9 1.337, C11 1.501, H23 1.087
C11: C10 1.501, C12 1.527, C13 1.528, H24 1.090
C12: C11 1.527, H25 1.090, H26 1.092, H27 1.090
C13: C11 1.528, H28 1.091, H29 1.093, H30 1.089

C3 [C@@H]: H17, C4, O7 clockwise seen from C2
C9=C10 Z: C8 and C11 on the same side